Computed enthalpies of homolysis of CC(C)(C)c1ccc([N+](=O)[O-])[nH]1 (gas phase, 298.15 K, ±0.5 kcal/mol)

bond	radicals formed	enthalpy of homolysis (kcal/mol)
C-H	CC(C)(C)c1c[c]c([N+](=O)[O-])[nH]1 + hydrogen atom, [H]	121.4
C-H	CC(C)(C)c1[c]cc([N+](=O)[O-])[nH]1 + hydrogen atom, [H]	119.5
C-C	tert-butyl radical, C[C](C)C + O=[N+]([O-])c1cc[c][nH]1	109.1
C-H	[CH2]C(C)(C)c1ccc([N+](=O)[O-])[nH]1 + hydrogen atom, [H]	103.1
N-H	CC(C)(C)C1=CC=C([N+](=O)[O-])[N]1 + hydrogen atom, [H]	96.2
C-N	CC(C)(C)c1cc[c][nH]1 + O=[N+][O-]	82.5
C-C	methyl radical, [CH3] + C[C](C)c1ccc([N+](=O)[O-])[nH]1	72.9